## Calculated geometry (gas phase, Å, at the energy minimum)

### CP(C)[C@H](O)C(=O)CCF, C6H12FO2P

Rotational constants (GHz): 2.058, 0.591, 0.574

22
CP(C)[C@H](O)C(=O)CCF C6H12FO2P
C -3.080 -1.335 -0.561
H 2.417 -0.032 2.338
F -3.310 -0.760 -1.804
H 0.153 0.356 -1.693
H -3.420 -2.368 -0.607
H -0.435 2.283 0.057
O -1.828 0.962 0.591
H 0.656 -0.045 2.372
H 1.515 1.391 1.770
H -1.401 -1.803 0.671
H 2.821 1.564 -0.465
C -1.605 -1.259 -0.255
C 0.155 0.612 -0.626
H -3.660 -0.780 0.173
C -1.163 0.172 -0.048
H 3.857 0.161 -0.106
H -1.023 -1.735 -1.043
H 3.023 0.259 -1.657
C 2.941 0.490 -0.596
O 0.333 1.990 -0.455
P 1.531 -0.427 0.130
C 1.524 0.303 1.812

### C=Cc1ccc([N+](=O)[O-])cc1, C8H7NO2

Rotational constants (GHz): 3.655, 0.596, 0.512

18
C=Cc1ccc([N+](=O)[O-])cc1 C8H7NO2
C 1.038 -0.230 -0.172
H 1.995 0.404 1.652
H -1.253 -0.954 -2.643
C 0.765 -1.370 -2.958
C 1.073 0.308 1.102
C -0.254 -0.915 -2.224
C -1.344 0.093 -0.257
H 1.962 -0.563 -0.624
H -2.282 0.011 -0.788
H -2.231 0.976 1.505
H 0.592 -1.767 -3.947
C -0.117 0.732 1.679
C -0.169 -0.348 -0.873
O -1.144 1.678 3.511
N -0.085 1.302 3.030
H 1.786 -1.359 -2.606
C -1.330 0.635 1.021
O 0.998 1.366 3.593

### CC(=O)CN(C)C(=O)CS, C6H11NO2S

Rotational constants (GHz): 2.626, 0.583, 0.545

21
CC(=O)CN(C)C(=O)CS C6H11NO2S
O 1.004 1.576 -0.644
C 0.019 0.921 -0.954
C 0.032 -0.035 1.211
H 0.400 0.927 1.566
H 2.714 -0.093 2.293
C -0.529 1.001 -2.361
H -1.218 -1.726 -0.862
H -0.679 -0.418 1.946
C 1.203 -1.007 1.126
C 2.133 -1.016 2.306
H -0.845 0.032 -2.740
O 1.357 -1.717 0.159
H 2.802 -1.867 2.248
C -1.653 -0.824 -0.430
H -1.394 3.150 -1.931
H -2.354 -0.372 -1.126
H -2.211 -1.100 0.462
H 0.264 1.387 -2.993
S -1.987 2.077 -2.466
N -0.633 0.138 -0.053
H 1.573 -1.036 3.241

### CC(=O)NC(=O)/C=C/[C@H](O)CF, C7H10FNO3

Rotational constants (GHz): 2.930, 0.300, 0.280

22
CC(=O)NC(=O)/C=C/[C@H](O)CF C7H10FNO3
C -2.398 1.260 -2.440
H 2.363 -0.834 0.244
C -1.235 -0.027 -0.695
C 0.043 -0.296 -0.435
H -1.600 1.998 -2.504
O -0.868 -0.509 -2.989
O -0.144 0.159 1.893
C 0.545 -0.196 0.961
N 1.878 -0.549 1.080
H 1.743 0.825 3.496
H 2.880 -0.308 4.286
H -1.270 -0.461 -3.860
C 2.106 -0.199 3.535
H 1.245 -0.821 3.767
H 0.714 -0.595 -1.228
H -1.882 0.260 0.126
F -2.976 1.146 -3.699
H -3.167 1.588 -1.742
C -1.840 -0.094 -2.055
O 3.842 -0.950 2.073
C 2.695 -0.593 2.217
H -2.674 -0.806 -2.032

### CC(=O)NC(=O)/C=C\[C@H](O)CF, C7H10FNO3

Rotational constants (GHz): 2.436, 0.370, 0.342

22
CC(=O)NC(=O)/C=C\[C@H](O)CF C7H10FNO3
C -0.150 -0.677 -1.213
C 0.299 -1.821 3.095
H 0.563 -2.777 -0.120
H -0.037 3.942 -1.649
C -0.185 1.863 -1.129
H -0.165 -1.574 -1.818
H -1.002 2.966 -2.784
C -0.205 0.517 -1.815
N 0.355 -2.121 0.618
C -0.118 2.979 -2.146
H 0.701 1.917 -0.487
O -1.358 2.107 -0.383
O 0.940 -3.819 1.949
H 0.496 -2.425 3.974
C -0.046 -0.854 0.253
H -0.262 0.527 -2.897
H 0.934 -0.939 3.080
O -0.287 0.025 1.064
H -1.303 1.506 0.371
F 1.000 2.796 -2.946
C 0.561 -2.673 1.894
H -0.728 -1.464 3.091

### C[C@H]([C@@H](C)C(F)(F)c1nc(CN)nc(P(C)C)n1)[N+](=O)[O-], C11H18F2N5O2P

Rotational constants (GHz): 0.385, 0.234, 0.193

39
C[C@H]([C@@H](C)C(F)(F)c1nc(CN)nc(P(C)C)n1)[N+](=O)[O-] C11H18F2N5O2P
C -1.402 -1.790 -2.726
P 3.395 -1.662 -0.886
H -1.166 -2.723 -3.236
H 0.035 1.181 2.005
H -1.420 2.096 3.758
H -2.738 0.660 0.894
H -3.034 2.719 2.256
H -1.451 0.188 -3.205
H 5.008 -0.205 0.146
H 3.088 0.164 -2.503
O -1.975 1.433 -1.248
N 0.810 -1.728 -1.737
C -2.383 2.733 1.387
C 3.934 -0.343 0.266
O -0.018 1.575 -0.335
H -2.497 0.696 3.668
H -2.947 3.117 0.541
C 3.563 -0.817 -2.503
N 1.123 -1.237 0.558
H 3.115 -1.433 -3.278
H 3.422 0.599 0.075
C -1.895 1.323 1.078
F -1.986 -1.380 2.153
H 4.625 -0.704 -2.719
C -1.468 1.031 3.547
H -1.542 3.395 1.588
C -0.505 -1.656 -1.526
C -0.197 -1.198 0.644
N -1.243 -0.689 -3.668
C 1.586 -1.508 -0.672
N -1.230 1.436 -0.281
H -0.853 0.515 4.278
H 3.735 -0.658 1.287
F 0.025 -1.225 2.969
C -0.782 -0.774 1.980
H -2.433 -1.829 -2.385
C -0.954 0.741 2.136
N -1.068 -1.399 -0.339
H -0.277 -0.642 -3.967